Vibrations (calculated, isolated molecules, harmonic)

N#CC[C@H](Br)CCOc1ccccc1, C11H12BrNO

Frequencies (harmonic, cm-1): 19, 35, 45, 79, 89, 118, 193, 215, 237, 246, 292, 360, 370, 419, 435, 451, 512, 516, 612, 622, 683, 702, 764, 811, 830, 850, 892, 900, 944, 976, 980, 997, 1015, 1046, 1066, 1083, 1102, 1117, 1137, 1171, 1195, 1212, 1218, 1266, 1280, 1310, 1332, 1342, 1355, 1360, 1412, 1429, 1470, 1477, 1492, 1521, 1537, 1638, 1653, 2298, 3022, 3039, 3070, 3072, 3093, 3122, 3138, 3185, 3192, 3205, 3212, 3221
Zero-point energy: 546.1 kJ/mol
Entropy at 298.15 K (vibrations below 60 cm^-1 counted as 60): 498.2 J/(mol K)
Rotational constants (GHz): 0.794, 0.246, 0.205

N#CC[C@H](Br)CCc1ccc(C#N)cc1, C12H11BrN2

Frequencies (harmonic, cm-1): 22, 31, 38, 83, 87, 113, 147, 170, 211, 238, 289, 333, 366, 370, 407, 409, 418, 487, 530, 548, 573, 656, 667, 691, 745, 816, 823, 855, 858, 897, 941, 978, 985, 992, 1030, 1041, 1067, 1122, 1132, 1171, 1200, 1205, 1219, 1227, 1237, 1299, 1317, 1336, 1342, 1358, 1379, 1410, 1445, 1476, 1480, 1497, 1548, 1612, 1660, 2281, 2296, 3029, 3054, 3072, 3081, 3106, 3110, 3129, 3179, 3185, 3210, 3210
Zero-point energy: 529.5 kJ/mol
Entropy at 298.15 K (vibrations below 60 cm^-1 counted as 60): 512.9 J/(mol K)
Rotational constants (GHz): 0.655, 0.248, 0.212

N#CCCC(Br)Br, C4H5Br2N

Frequencies (harmonic, cm-1): 40, 80, 169, 173, 218, 302, 346, 372, 562, 576, 721, 831, 875, 1005, 1034, 1107, 1183, 1202, 1241, 1314, 1365, 1386, 1478, 1482, 2298, 3062, 3076, 3118, 3127, 3152
Zero-point energy: 220.7 kJ/mol
Entropy at 298.15 K (vibrations below 60 cm^-1 counted as 60): 392.7 J/(mol K)
Rotational constants (GHz): 1.280, 0.765, 0.539